## Bond strengths (computed, gas phase, 298.15 K, ±0.02 eV)

### CC(CC(F)(F)F)C(=O)O

bond,radicals formed,bond dissociation enthalpy (eV)
C-C,[CH3] + O=C(O)[CH]CC(F)(F)F,3.634
C-C,C[CH]C(=O)O + [CH2]C(F)(F)F,3.650
C-C,[CH2]C(C)C(=O)O + F[C](F)F,4.371
C-F,CC(C[C](F)F)C(=O)O + [F],5.511
C-C,C[CH]CC(F)(F)F + O=[C]O,3.912
C-O,CC([C]=O)CC(F)(F)F + [OH],4.764
C-H,[CH2]C(CC(F)(F)F)C(=O)O + [H],4.453
C-H,C[C](CC(F)(F)F)C(=O)O + [H],3.949
C-H,CC([CH]C(F)(F)F)C(=O)O + [H],4.447
O-H,CC(CC(F)(F)F)C([O])=O + [H],4.790

### COC(=O)N1CC(NC(C)=O)CC1=O

bond,radicals formed,bond dissociation enthalpy (eV)
C-O,[CH3] + CC(=O)NC1CC(=O)N(C([O])=O)C1,3.772
C-O,C[O] + CC(=O)NC1CC(=O)N([C]=O)C1,4.269
C-N,CO[C]=O + CC(=O)NC1C[N]C(=O)C1,4.400
C-N,COC(=O)N1C[CH]CC1=O + CC([NH])=O,4.086
C-N,COC(=O)N1CC([NH])CC1=O + C[C]=O,4.196
C-C,COC(=O)N1CC(N[C]=O)CC1=O + [CH3],3.870
C-H,[CH2]OC(=O)N1CC(NC(C)=O)CC1=O + [H],4.342
C-H,COC(=O)N1[CH]C(NC(C)=O)CC1=O + [H],4.138
C-H,COC(=O)N1C[C](NC(C)=O)CC1=O + [H],4.075
N-H,COC(=O)N1CC([N]C(C)=O)CC1=O + [H],4.665
C-H,[CH2]C(=O)NC1CC(=O)N(C(=O)OC)C1 + [H],4.312
C-H,COC(=O)N1CC(NC(C)=O)[CH]C1=O + [H],4.175

### N#Cc1cc2cccc(Br)c2[nH]1

bond,radicals formed,bond dissociation enthalpy (eV)
C-C,[C]#N + Brc1cccc2c[c][nH]c12,6.030
C-Br,N#Cc1cc2ccc[c]c2[nH]1 + [Br],3.645
C-H,N#Cc1[c]c2cccc(Br)c2[nH]1 + [H],5.250
C-H,N#Cc1cc2[c]ccc(Br)c2[nH]1 + [H],4.950
C-H,N#Cc1cc2c[c]cc(Br)c2[nH]1 + [H],4.920
C-H,N#Cc1cc2cc[c]c(Br)c2[nH]1 + [H],4.962
N-H,N#CC1=Cc2cccc(Br)c2[N]1 + [H],4.163

### OB(O)C1=CC(C(F)(F)F)C1

bond,radicals formed,bond dissociation enthalpy (eV)
B-O,[OH] + O[B]C1=CC(C(F)(F)F)C1,6.432
C-B,O[B]O + FC(F)(F)C1C=[C]C1,5.145
C-C,OB(O)C1=C[CH]C1 + F[C](F)F,3.866
C-F,OB(O)C1=CC([C](F)F)C1 + [F],5.524
O-H,[O]B(O)C1=CC(C(F)(F)F)C1 + [H],5.014
C-H,OB(O)C1=[C]C(C(F)(F)F)C1 + [H],4.819
C-H,OB(O)C1=C[C](C(F)(F)F)C1 + [H],3.934
C-H,OB(O)C1=CC(C(F)(F)F)[CH]1 + [H],4.020

### CC(C)(C)c1cccc(C=CCC2CC2)c1

bond,radicals formed,bond dissociation enthalpy (eV)
C-C,[CH3] + C[C](C)c1cccc(C=CCC2CC2)c1,3.293
C-C,C[C](C)C + [c]1cccc(C=CCC2CC2)c1,4.256
C-C,CC(C)(C)c1c[c]ccc1 + [CH]=CCC1CC1,5.052
C-C,[CH]=Cc1cccc(C(C)(C)C)c1 + [CH2]C1CC1,4.299
C-C,[CH2]C=Cc1cccc(C(C)(C)C)c1 + [CH]1CC1,3.445
C-H,[CH2]C(C)(C)c1cccc(C=CCC2CC2)c1 + [H],4.422
C-H,CC(C)(C)c1[c]ccc(C=CCC2CC2)c1 + [H],4.840
C-H,CC(C)(C)c1c[c]cc(C=CCC2CC2)c1 + [H],4.863
C-H,CC(C)(C)c1cc[c]c(C=CCC2CC2)c1 + [H],4.870
C-H,CC(C)(C)c1cccc([C]=CCC2CC2)c1 + [H],4.510
C-H,CC(C)(C)c1cccc(C=[C]CC2CC2)c1 + [H],4.697
C-H,CC(C)(C)c1cccc(C=C[CH]C2CC2)c1 + [H],3.440
C-H,CC(C)(C)c1cccc(C=CC[C]2CC2)c1 + [H],4.629
C-H,CC(C)(C)c1cccc(C=CCC2[CH]C2)c1 + [H],4.720
C-H,CC(C)(C)c1[c]c(C=CCC2CC2)ccc1 + [H],4.800